Computed proton affinities (gas phase, 298.15 K, from a machine-learned potential, ±1.9 kJ/mol):

N#CCC1CCN=N1

ion formed: atom, proton affinity (kJ/mol)
- [NH+]#CCC1CCN=N1: N, 797.4

C=CC1CC(O)C(=O)O1

- C=CC1CC(O)C(=[OH+])O1: O, 838.5
- C=CC1CC([OH2+])C(=O)O1: O, 763.3
- C=CC1CC(O)C(=O)[OH+]1: O, 761.1

C#CC1CC(C)CS1

- C#CC1CC(C)C[SH+]1: S, 848.4